Tautomeric equilibria (computed, gas phase, 298.15 K, ±0.03 eV):

tautomer A: tautomer B, ΔH (A to B) (eV), ΔG (A to B) (eV)
CN(C)c1csc(=O)[nH]1: CN(C)c1csc(O)n1, 0.245, 0.251
O=C1CC=c2ccc([N+](=O)[O-])cc2=N1: O=[N+]([O-])c1ccc2ccc(O)nc2c1, -1.644, -1.598
O=c1ccc2ccc([N+](=O)[O-])cc2[nH]1: O=[N+]([O-])c1ccc2ccc(O)nc2c1, 0.096, 0.104